## Electron affinities of radicals (computed, gas phase, 298.15 K, machine-learned potential, ±0.02 eV)

| radical | anion | electron affinity (eV) |
| --- | --- | --- |
| C=CCOC=CC([O])=O | C=CCOC=CC(=O)[O-] | 3.396 |